# Reaction energies, calculated (gas phase, 298.15 K, machine-learned potential, ±3 kJ/mol)

| reaction | type | heat of reaction (kJ/mol) | ΔG (kJ/mol) |
| --- | --- | --- | --- |
| COC(C)(O)c1ccc(F)cc1 + ClCl -> COC(C)(O)c1ccc(F)c(Cl)c1 + Cl | chlorination of the aromatic ring | -112 | -110 |
| COC(C)(OC)C(F)(F)F + C -> COC(C)(C)OC + FC(F)F | exchange of groups with methane | 11 | 5 |
| CSc1nccc(N(C)C)n1 + ClCl -> CSc1ncc(Cl)c(N(C)C)n1 + Cl | chlorination of the aromatic ring | -97 | -93 |
| C=CC(C=C)SC=Cc1ccccc1 + [H][H] -> C=CC(CC)SC=Cc1ccccc1 | hydrogenation of the C=C bond | -133 | -97 |